Calculated conformers of COCCOc1c(C[C@@H](O)Cl)ccc(S(C)(=O)=O)c1C (gas phase, atoms numbered as in the SMILES, hydrogens last, from a machine-learned potential, ±0.1 kcal/mol):

| conformer | shape | energy above the lowest (kcal/mol) |
| --- | --- | --- |
| 1 | C1-O2-C3-C4 -177°; O2-C3-C4-O5 69°; C3-C4-O5-C6 -151°; C4-O5-C6-C7 109°; C6-C7-C8-C9 -104°; hydrogen bond O10-H···O2 1.77 Å | 0.00 |
| 2 | C1-O2-C3-C4 -164°; O2-C3-C4-O5 74°; C3-C4-O5-C6 -154°; C4-O5-C6-C7 102°; C6-C7-C8-C9 75° | 5.13 |
| 3 | C1-O2-C3-C4 -164°; O2-C3-C4-O5 82°; C3-C4-O5-C6 -33°; C4-O5-C6-C7 109°; C6-C7-C8-C9 71° | 5.15 |
| 4 | C1-O2-C3-C4 178°; O2-C3-C4-O5 176°; C3-C4-O5-C6 178°; C4-O5-C6-C7 97°; C6-C7-C8-C9 73° | 6.77 |
| 5 | C1-O2-C3-C4 -82°; O2-C3-C4-O5 -179°; C3-C4-O5-C6 -178°; C4-O5-C6-C7 -101°; C6-C7-C8-C9 -73° | 8.89 |